# Electron affinities of radicals (computed, gas phase, 298.15 K, machine-learned potential, ±0.5 kcal/mol)

| radical | anion | electron affinity (kcal/mol) |
| --- | --- | --- |
| [NH]CC(=O)OCF | [NH-]CC(=O)OCF | 33.2 |
| N[CH]C(=O)OCF | N[CH-]C(=O)OCF | 31.3 |
| N[CH]C(=O)OCS | N[CH-]C(=O)OCS | 30.1 |
| NCC(=O)OC[S] | NCC(=O)OC[S-] | 57.3 |
| [NH]CCC(=O)OCC=O | [NH-]CCC(=O)OCC=O | 31.0 |
| NC[CH]C(=O)OCC=O | NC[CH-]C(=O)OCC=O | 51.1 |
| NCCC(=O)O[CH]C=O | NCCC(=O)O[CH-]C=O | 51.6 |
| [NH]CCC(=O)OCCO | [NH-]CCC(=O)OCCO | 25.7 |
| NC[CH]C(=O)OCCO | NC[CH-]C(=O)OCCO | 51.7 |
| NCCC(=O)OCC[O] | NCCC(=O)OCC[O-] | 49.4 |
| [NH]CCC(=O)OCCl | [NH-]CCC(=O)OCCl | 29.4 |
| NC[CH]C(=O)OCCl | NC[CH-]C(=O)OCCl | 51.5 |
| [NH]CCC(=O)OCN | [NH-]CCC(=O)OCN | 32.2 |
| NC[CH]C(=O)OCN | NC[CH-]C(=O)OCN | 44.6 |